# Computed conformers (isolated molecules, atoms numbered as in the SMILES, hydrogens last, ±0.4 kJ/mol)

## O=S(=O)(CC1CC1)N[C@@H]1CCCCN1

conformer	shape	relative energy (kJ/mol)
1	O1-S2-C4-C5 175°; S2-C4-C5-C6 159°; O1-S2-N8-C9 22°; S2-N8-C9-C10 -151°; N8 on C9 equatorial	0.0
2	O1-S2-C4-C5 66°; S2-C4-C5-C6 -83°; O1-S2-N8-C9 14°; S2-N8-C9-C10 60°; N8 on C9 equatorial; hydrogen bond N14-H···O1 2.26 Å	3.9
3	O1-S2-C4-C5 -178°; S2-C4-C5-C6 -158°; O1-S2-N8-C9 -11°; S2-N8-C9-C10 -71°; N8 on C9 equatorial	4.1
4	O1-S2-C4-C5 175°; S2-C4-C5-C6 80°; O1-S2-N8-C9 -11°; S2-N8-C9-C10 -69°; N8 on C9 equatorial	4.4
5	O1-S2-C4-C5 53°; S2-C4-C5-C6 -153°; O1-S2-N8-C9 0°; S2-N8-C9-C10 69°; N8 on C9 equatorial; hydrogen bond N14-H···O1 2.21 Å	9.7

## O=S(=O)(C[C@@H]1C[C@@H]1/C=N\O)c1cccc(C(F)F)c1

conformer	shape	relative energy (kJ/mol)
1	O1-S2-C4-C5 -180°; S2-C4-C5-C6 164°; C6-C7-C8-N9 140°; C8-N9-O10-H27 -178°; O1-S2-C11-C12 -151°	0.0
2	O1-S2-C4-C5 178°; S2-C4-C5-C6 -89°; C6-C7-C8-N9 165°; C8-N9-O10-H27 -179°; O1-S2-C11-C12 147°	4.2
3	O1-S2-C4-C5 61°; S2-C4-C5-C6 -72°; C6-C7-C8-N9 169°; C8-N9-O10-H27 -178°; O1-S2-C11-C12 157°	5.4
4	O1-S2-C4-C5 -169°; S2-C4-C5-C6 -74°; C6-C7-C8-N9 170°; C8-N9-O10-H27 -179°; O1-S2-C11-C12 -150°	6.7
5	O1-S2-C4-C5 71°; S2-C4-C5-C6 -83°; C6-C7-C8-N9 -152°; C8-N9-O10-H27 -179°; O1-S2-C11-C12 22°	9.7

## O=S(=O)(C[C@@H]1CCCCN1)c1[nH]cc2c1NCCC2

conformer	shape	relative energy (kJ/mol)
1	O1-S2-C4-C5 -75°; S2-C4-C5-C6 173°; O1-S2-C11-N12 37°; C4 on C5 equatorial; hydrogen bond N12-H···N10 2.14 Å; hydrogen bond N16-H···O3 2.25 Å	0.0
2	O1-S2-C4-C5 161°; S2-C4-C5-C6 -162°; O1-S2-C11-N12 178°; C4 on C5 equatorial; hydrogen bond N12-H···N10 2.06 Å; hydrogen bond N16-H···O1 2.20 Å	4.0
3	O1-S2-C4-C5 -166°; S2-C4-C5-C6 -146°; O1-S2-C11-N12 32°; C4 on C5 equatorial	7.6
4	O1-S2-C4-C5 80°; S2-C4-C5-C6 -67°; O1-S2-C11-N12 19°; C4 on C5 equatorial	9.5
5	O1-S2-C4-C5 52°; S2-C4-C5-C6 53°; O1-S2-C11-N12 -145°; C4 on C5 equatorial; hydrogen bond N10-H···O1 2.21 Å	12.4

## O=S(=O)(C[C@@H]1CCN[C@@H]1N/C=C/n1ncnn1)Nc1ccccc1

conformer	shape	relative energy (kJ/mol)
1	O1-S2-C4-C5 78°; S2-C4-C5-C6 -77°; N8-C9-N10-C11 147°; C9-N10-C11-C12 14°; C11-C12-N13-N14 159°	0.0
2	O1-S2-C4-C5 72°; S2-C4-C5-C6 71°; N8-C9-N10-C11 166°; C9-N10-C11-C12 150°; C11-C12-N13-N14 -173°; hydrogen bond N10-H···O1 1.89 Å; hydrogen bond N18-H···N8 2.22 Å	13.6
3	O1-S2-C4-C5 -176°; S2-C4-C5-C6 -74°; N8-C9-N10-C11 94°; C9-N10-C11-C12 -149°; C11-C12-N13-N14 -1°	18.7
4	O1-S2-C4-C5 68°; S2-C4-C5-C6 -69°; N8-C9-N10-C11 142°; C9-N10-C11-C12 17°; C11-C12-N13-N14 -175°	20.4
5	O1-S2-C4-C5 54°; S2-C4-C5-C6 -180°; N8-C9-N10-C11 37°; C9-N10-C11-C12 149°; C11-C12-N13-N14 172°; hydrogen bond N10-H···O3 2.12 Å	20.7

## O=S(=O)(C[C@@H]1CCN[C@H]1N/C=C/n1ncnn1)Nc1ccccc1

conformer	shape	relative energy (kJ/mol)
1	O1-S2-C4-C5 -62°; S2-C4-C5-C6 -175°; N8-C9-N10-C11 64°; C9-N10-C11-C12 153°; C11-C12-N13-N14 14°; hydrogen bond N10-H···O1 2.12 Å	0.0
2	O1-S2-C4-C5 78°; S2-C4-C5-C6 -74°; N8-C9-N10-C11 -155°; C9-N10-C11-C12 5°; C11-C12-N13-N14 1°	8.8
3	O1-S2-C4-C5 175°; S2-C4-C5-C6 -66°; N8-C9-N10-C11 178°; C9-N10-C11-C12 154°; C11-C12-N13-N14 -165°	18.6
4	O1-S2-C4-C5 72°; S2-C4-C5-C6 62°; N8-C9-N10-C11 -171°; C9-N10-C11-C12 151°; C11-C12-N13-N14 -3°	23.6
5	O1-S2-C4-C5 79°; S2-C4-C5-C6 -68°; N8-C9-N10-C11 -149°; C9-N10-C11-C12 -9°; C11-C12-N13-N14 3°	24.2

## O=S(=O)(C[C@@H]1OCSC[C@@H]1NO)[C@H]1CCSc2ccccc21

conformer	shape	relative energy (kJ/mol)
1	O1-S2-C4-C5 -105°; S2-C4-C5-O6 -86°; C9-C10-N11-O12 57°; C10-N11-O12-H32 127°; O1-S2-C13-C14 158°; C4 on C5 equatorial; N11 on C10 axial	0.0
2	O1-S2-C4-C5 154°; S2-C4-C5-O6 -84°; C9-C10-N11-O12 176°; C10-N11-O12-H32 -125°; O1-S2-C13-C14 40°; C4 on C5 equatorial; N11 on C10 axial	5.2
3	O1-S2-C4-C5 -68°; S2-C4-C5-O6 -160°; C9-C10-N11-O12 168°; C10-N11-O12-H32 -118°; O1-S2-C13-C14 -69°; C4 on C5 equatorial; N11 on C10 axial	12.5
4	O1-S2-C4-C5 154°; S2-C4-C5-O6 -84°; C9-C10-N11-O12 69°; C10-N11-O12-H32 -127°; O1-S2-C13-C14 39°; C4 on C5 equatorial; N11 on C10 axial	20.0
5	O1-S2-C4-C5 -76°; S2-C4-C5-O6 -98°; C9-C10-N11-O12 57°; C10-N11-O12-H32 126°; O1-S2-C13-C14 -61°; C4 on C5 equatorial; N11 on C10 axial	20.9